Calculated isomers (isolated molecules, 298.15 K)

**C9H15O3P (±0.01 eV)**

isomer: relative enthalpy (eV)
CC(=O)CCOC(=O)/C=C/P(C)C: 0.000
CC(=O)CCOC(=O)/C=C\P(C)C: 0.039

**C3H6O4S (±0.016 eV)**

O=C(O)C(O)(O)CS: 0.000
O=C(OCO)OCS: 0.447
CS(=O)(=O)CC(=O)O: 0.460
C[S@@](=O)COC(=O)O: 1.033
CS(=O)(=O)COC=O: 1.191
C/C=C\OS(=O)(=O)O: 1.335
CS(=O)(=O)OCC=O: 1.356
C=CCOS(=O)(=O)O: 1.414
O=S(=O)(O)C[C@@H]1CO1: 1.813
CS(=O)(=O)[C@@H]1O[C@@H]1O: 2.183
C[S@@](=O)CC(=O)OO: 3.604
CS(=O)(=O)/C=C/OO: 4.311

**C12H12N2O3 (±0.012 eV)**

COc1ccc(/C=N/OC(=O)CCC#N)cc1: 0.000
COc1ccc(/C=N\OC(=O)CCC#N)cc1: 0.118

**C10H16F3NO (±0.011 eV)**

FC(F)(F)O[C@@H]1CCN[C@@H]2CCCC[C@H]21: 0.000
FC(F)(F)O[C@@H]1CCN[C@H]2CCCC[C@@H]21: 0.065
FC(F)(F)O[C@@H]1CCN[C@@H]2CCCC[C@@H]21: 0.142
FC(F)(F)O[C@@H]1CCN[C@H]2CCCC[C@H]21: 0.150

**C9H16O2S (±0.02 eV)**

CS[C@@H]1CCC[C@H](OC(C)=O)C1: 0.000
CS(=O)(=O)[C@]12CCC[C@H]1CCC2: 0.517
CS(=O)(=O)[C@@H]1CC[C@H]2CC[C@H]2C1: 1.408

**C10H10N2O (±0.01 eV)**

C/N=C(\C#N)COc1ccccc1: 0.000
C/N=C(/C#N)COc1ccccc1: 0.156

**C7H11FN2O3 (±0.01 eV)**

O=[N+]([O-])[C@@]12OCN[C@@H]1CCC[C@H]2F: 0.000
O=[N+]([O-])[C@@]12OCN[C@@H]1CCC[C@@H]2F: 0.112
O=[N+]([O-])[C@@]12OCN[C@H]1CCC[C@@H]2F: 0.207
O=[N+]([O-])[C@@]12OCN[C@H]1CCC[C@H]2F: 0.270

**C15H16O (±0.011 eV)**

CC#C/C=C(\c1ccc(OC)cc1)C1CC1: 0.000
CC#C/C=C(/c1ccc(OC)cc1)C1CC1: 0.004